Reaction enthalpies from bond strengths (computed, gas phase, 298.15 K, bond dissociation enthalpies in kJ/mol, from a machine-learned potential, ±1.9 kJ/mol)

COc1nonc1F + [H][H] → F + COc1cnon1: ΔH -109 kJ/mol
  broken: F-C in COc1nonc1F 529, H-H in [H][H] 435
  formed: F-H in F 570, C-H in COc1cnon1 503